## Computed reaction enthalpies from bond strengths (isolated molecules, 298.15 K, bond dissociation enthalpies in kcal/mol, ±0.5 kcal/mol)

O=C(O)c1ccsc1 + C (methane) → Cc1ccsc1 + O=CO (formic acid); broken C-C in O=C(O)c1ccsc1 109.9, C-H in C (methane) 104.7; formed C-C in Cc1ccsc1 106.0, C-H in O=CO (formic acid) 98.4; ΔH 214.6 - 204.4 = 10.2 kcal/mol